## Enthalpies of isomers, calculated (gas phase, 298.15 K)

### C7H16BN3O6S (±0.3 kcal/mol)

isomer,relative enthalpy (kcal/mol)
N[C@H]1CN[C@@](C=O)(S(N)(=O)=O)[C@@H](B(O)OCO)C1,0.0
N[C@H]1CN[C@](C=O)(S(N)(=O)=O)[C@H](B(O)OCO)C1,3.9
N[C@H]1CN[C@](C=O)(S(N)(=O)=O)[C@@H](B(O)OCO)C1,2.6
N[C@H]1CN[C@@](C=O)(S(N)(=O)=O)[C@H](B(O)OCO)C1,0.9

### C7H7ClN2O2S (±0.6 kcal/mol)

isomer,relative enthalpy (kcal/mol)
CSc1nc([N+](=O)[O-])c(Cl)cc1C,37.1
C=CNS(=O)(=O)c1cnccc1Cl,0.0

### C12H13NO2Si (±0.7 kcal/mol)

isomer,relative enthalpy (kcal/mol)
c1ccc(OCO[SiH2]c2ccncc2)cc1,0.0
O=[N+]([O-])c1ccc([C@@H]2C=C[C@H]([SiH3])C=C2)cc1,95.2
C[Si](C)(C)C(=O)C(=O)c1ccc(C#N)cc1,5.7

### C8H12NOPS (±0.2 kcal/mol)

isomer,relative enthalpy (kcal/mol)
C[S@](=O)[P@H]Cc1ccc(N)cc1,0.9
C[S@](=O)[P@@H]Cc1ccc(N)cc1,0.0

### C8H14N6O3S2 (±0.3 kcal/mol)

isomer,relative enthalpy (kcal/mol)
Cn1nnc(NS(=O)(=O)[C@H]2CS[C@@H]3OCN[C@@H]3C2)n1,0.0
Cn1nnc(NS(=O)(=O)[C@H]2CS[C@H]3OCN[C@H]3C2)n1,0.4
Cn1nnc(NS(=O)(=O)[C@H]2CS[C@H]3OCN[C@@H]3C2)n1,5.6
Cn1nnc(NS(=O)(=O)[C@H]2CS[C@@H]3OCN[C@H]3C2)n1,3.2

### C6H14ClNO2 (±0.2 kcal/mol)

isomer,relative enthalpy (kcal/mol)
CN(C)C[C@H](O)[C@@H](O)CCl,1.5
CN(C)C[C@H](O)[C@H](O)CCl,0.0

### C3H6F3NOS (±0.4 kcal/mol)

isomer,relative enthalpy (kcal/mol)
N[C@](O)(S)CC(F)(F)F,0.0
NCSCOC(F)(F)F,10.0

### C12H10 (±0.5 kcal/mol)

isomer,relative enthalpy (kcal/mol)
CC#Cc1cccc(C#CC)c1,63.3
C#CCc1cccc(C#CC)c1,70.3
CC#Cc1ccc(C#CC)cc1,63.0
C#Cc1cccc(/C=C/C=C)c1,54.8
C#CCCc1cccc(C#C)c1,73.1
C#CCc1ccc(C#CC)cc1,70.3
C#CCc1ccc(CC#C)cc1,76.5
C=Cc1ccc2ccccc2c1,0.0